Reaction enthalpies from bond strengths (calculated, gas phase, 298.15 K, bond dissociation enthalpies in kcal/mol, from a machine-learned potential, ±0.5 kcal/mol):

ClCc1cccc(CC2CO2)c1 + [H][H] (hydrogen) → Cl (hydrogen chloride) + Cc1cccc(CC2CO2)c1
Broken: Cl-C in ClCc1cccc(CC2CO2)c1 71.7, H-H in [H][H] (hydrogen) 104.1
Formed: Cl-H in Cl (hydrogen chloride) 103.0, C-H in Cc1cccc(CC2CO2)c1 89.5
ΔH = 175.8 - 192.5 = -16.7 kcal/mol